## Computed conformers of CC(=O)O[C@H](Br)CN(C)C (gas phase, atoms numbered as in the SMILES, hydrogens last, from a machine-learned potential, ±0.4 kJ/mol)

conformer,shape,ΔE (kJ/mol)
1,C1-C2-O4-C5 -178°; C2-O4-C5-Br6 -128°; O4-C5-C7-N8 -63°; C5-C7-N8-C9 -74°,0.0
2,C1-C2-O4-C5 177°; C2-O4-C5-Br6 -86°; O4-C5-C7-N8 -66°; C5-C7-N8-C9 -141°,1.8
3,C1-C2-O4-C5 176°; C2-O4-C5-Br6 -88°; O4-C5-C7-N8 -69°; C5-C7-N8-C9 72°,2.6
4,C1-C2-O4-C5 174°; C2-O4-C5-Br6 -87°; O4-C5-C7-N8 177°; C5-C7-N8-C9 66°,4.0
5,C1-C2-O4-C5 -171°; C2-O4-C5-Br6 -168°; O4-C5-C7-N8 23°; C5-C7-N8-C9 -165°,14.1